# Conformers of CC(=O)Oc1cc(C(C)C)[nH]n1 (computed, isolated molecules, atoms numbered as in the SMILES, hydrogens last, ±0.004 eV)

conformer	shape	ΔE (eV)
1	C1-C2-O4-C5 -179°; C2-O4-C5-C6 17°; C6-C7-C8-C9 -17°	0.000
2	C1-C2-O4-C5 180°; C2-O4-C5-C6 -1°; C6-C7-C8-C9 -61°	0.001
3	C1-C2-O4-C5 -179°; C2-O4-C5-C6 -1°; C6-C7-C8-C9 119°	0.012
4	C1-C2-O4-C5 -5°; C2-O4-C5-C6 114°; C6-C7-C8-C9 -55°	0.133
5	C1-C2-O4-C5 6°; C2-O4-C5-C6 -116°; C6-C7-C8-C9 -47°	0.133